## Tautomers (computed, gas phase, 298.15 K, ±0.3 kcal/mol)

tautomer A	tautomer B	ΔH (A to B) (kcal/mol)	ΔG (A to B) (kcal/mol)	B at equilibrium (%)
O=C1CCC1CO	OCC1=C(O)CC1	13.3	13.0	<1
O=C1CCC1CO	OCC1CC=C1O	14.3	14.5	<1
O=C1CCC1Cl	OC1=CCC1Cl	12.4	12.4	<1
O=C1CCC1Cl	OC1=C(Cl)CC1	11.0	11.1	<1
O=C1CCC1F	OC1=CCC1F	11.9	11.9	<1
O=C1CCC1F	OC1=C(F)CC1	12.6	12.6	<1
O=C1CCC1O	OC1=CCC1O	13.7	14.0	<1
O=C1CCC1[SiH3]	OC1=C([SiH3])CC1	12.3	12.4	<1
O=C1CCC1[SiH3]	OC1=CCC1[SiH3]	16.1	16.4	<1
O=CC1CCC1=O	OC=C1CC=C1O	21.9	22.3	<1
O=CC1CCC1=O	O=CC1CC=C1O	14.8	15.0	<1
O=CC1CCC1=O	O=CC1=C(O)CC1	9.8	10.2	<1
O=CC1CCC1=O	O=C1CCC1=CO	2.3	3.0	<1
CC(C)C1CCCC1=O	CC(C)C1CCC=C1O	12.0	12.1	<1
CC(C)C1CCCC1=O	CC(C)C1=C(O)CCC1	10.8	10.6	<1
CC1CCC(O)C1=O	CC1CCC(O)=C1O	9.8	9.6	<1
CC1CCC(O)C1=O	CC1CCC(=O)C1O	-1.0	-0.9	82
CC1CCC(O)C1=O	CC1=C(O)C(O)CC1	8.2	8.0	<1
CC1CCC(O)C1=O	CC1CC=C(O)C1O	10.3	10.5	<1